Geometry, calculated (gas phase, Å, at the energy minimum):

50
C18H27NO4
C -1.8751 0.8353 -1.3906
H 1.4636 0.4642 4.1423
H 1.3111 -1.2410 -2.5891
H 2.6877 -2.8428 2.0232
H -0.0831 -0.5586 -3.4625
C 1.9046 -1.4206 0.5996
C 0.3165 -0.8134 -2.4854
H -2.5746 1.1622 -5.2146
H 3.2159 0.2893 4.3376
H 2.6575 3.5712 -0.4273
H 0.5341 -3.3648 2.9275
C -2.5847 1.4370 0.7966
H -3.3628 1.7240 1.4926
H -3.7210 1.7434 -3.0758
C -3.2371 0.4473 -4.7314
C -0.5039 -3.2806 1.0949
O -2.0220 0.6278 -2.7176
H 0.9562 3.1530 -0.6061
H -0.4803 -4.3822 0.9901
H 2.8873 -1.1419 0.2258
H -3.9221 1.2972 -0.8720
O 2.5485 -0.3375 2.5482
O 0.4715 0.3574 -1.6788
H 1.9496 -3.6173 0.6181
H 3.0299 1.5932 1.0276
C -0.3510 0.9845 0.4755
H -3.9930 0.0209 -2.7548
C 1.8145 3.0853 0.0625
C 0.2883 -1.2371 2.3780
N -1.3557 1.3614 1.2899
H -0.3420 -1.5326 -1.9971
C 1.8755 -2.7711 1.3037
O -1.2650 -2.6273 0.4194
C -2.9048 1.1906 -0.5315
C 0.5183 -2.7205 2.0473
H -0.6909 -0.9251 2.0244
C 1.4143 -0.4504 1.6697
H 2.5635 1.5909 3.3287
C 1.0035 0.9484 1.1605
C -0.5760 0.6927 -0.8711
H 2.3675 1.0903 -0.5144
C 2.1394 1.6361 0.3979
C 2.4276 0.5509 3.6359
H 0.3194 -1.0647 3.4516
H -2.8483 -0.5553 -4.8971
H -4.2213 0.5186 -5.1910
H 1.5769 3.6508 0.9651
H 0.8104 1.5434 2.0562
C -3.3367 0.7366 -3.2550
H 1.1982 -1.4191 -0.2271
SMILES: CCOc1ccnc([C@H](CC)[C@]2(OC)CC[C@H](C=O)C2)c1OC

50
C18H27NO4
N -0.7195 0.5133 -2.0994
C 3.5565 -3.8261 -0.3408
H 3.5073 2.9328 0.1468
C 0.0851 -1.2042 -0.6438
O -1.6709 2.1601 1.9838
H 4.3781 -3.6941 0.3614
C -2.9716 0.8674 -0.3214
C 2.8653 2.3504 0.8351
C -0.6200 -3.0710 0.5651
H 0.7723 0.3146 1.3912
C 0.6947 3.4365 0.1279
H 3.9632 -4.1456 -1.2979
H -2.8833 1.5704 -1.1494
C 0.9390 -1.6795 -1.6441
H -2.6283 0.4634 2.7208
C 2.8011 -2.5316 -0.4904
C -1.8846 1.2124 3.0066
H -2.2602 1.7626 3.8654
H -3.8520 -1.0800 0.0425
H 0.0134 0.5253 -4.0178
H 0.7823 4.0634 1.0181
C 0.9183 -1.0549 -2.8831
H -0.1356 -3.7554 -0.1306
H 1.5287 1.5999 -0.6027
H 1.0548 4.0056 -0.7281
H -0.5619 -3.4647 1.5753
C -0.8821 1.7113 0.8779
H -3.5048 1.3777 0.4815
H -1.6770 -0.2657 0.9511
H -4.7533 -0.0905 -1.1023
C -1.5781 0.5094 0.1891
H 2.9010 -4.6087 0.0366
H 0.7169 1.8037 2.3238
H -0.8937 2.6409 -1.0815
O 3.3080 1.9591 1.8896
H 1.5559 -1.4142 -3.6773
C -0.7404 2.9395 -0.0461
H -1.4895 3.6828 0.2165
H 3.4463 -1.7380 -0.8747
C 1.4633 2.1263 0.3583
C 0.0644 0.0233 -3.0603
H 2.3716 -2.2057 0.4562
C -0.7104 -0.0801 -0.8987
C 0.5610 1.3798 1.3305
H -1.6651 -2.9344 0.2811
H -3.2513 -0.8597 -1.6026
O 0.0527 -1.8101 0.5861
O 1.7461 -2.7573 -1.4444
H -0.9625 0.6998 3.2914
C -3.7512 -0.3602 -0.7723
SMILES: CCOc1ccnc([C@H](CC)[C@]2(OC)CC[C@@H](C=O)C2)c1OC

50
C18H27NO4
H -2.5830 2.1485 -2.6575
H -2.1084 5.4909 0.4326
C -1.0051 2.1314 -1.1762
H 1.7957 -0.3191 0.2056
H -0.9901 6.0244 -0.8275
H -2.2399 -0.2154 -3.2502
H 0.3868 -1.2875 4.1157
C -0.0374 1.3111 -0.5745
C -0.0207 -0.8371 2.0138
H 1.1149 -2.3337 -1.9578
H 0.0341 -4.1107 -0.2999
H 2.0730 -0.1814 -2.7814
C 1.8145 -1.7779 -1.3388
C 1.0566 -0.9479 -0.2977
C 0.0600 -0.0238 -0.9578
H 1.2802 -3.4241 3.6253
H 1.5759 -3.6092 0.9521
C 1.3408 -2.7278 1.5449
C -1.6260 0.2382 -2.4822
C -0.8088 -3.4326 -0.4483
O -0.8338 -2.3887 0.5063
C -0.0993 -1.7514 3.2592
H -3.0577 3.7876 -1.1258
C 0.3924 -1.7449 0.8503
C 0.6133 -3.0626 2.8454
H 2.2816 -2.2106 1.7496
H -0.1252 -3.8439 2.6565
H -2.7298 6.2576 -1.0351
C 1.7816 2.6851 -0.0651
H 2.3450 3.0088 0.8047
C -1.9684 5.5862 -0.6417
H 3.4052 -0.3340 -1.6333
O -1.0661 3.4076 -0.7457
H -1.9296 4.3164 -2.3869
H 1.3470 3.5502 -0.5633
O 0.7643 1.8105 0.4174
H -0.9668 -0.3446 1.7870
C -2.0797 4.2386 -1.3075
H -2.1386 -2.4671 2.8378
C -1.5250 -2.0250 3.6446
O -1.9991 -1.7977 4.7328
H 0.7246 -0.0595 2.1666
C 2.6825 -0.8960 -2.2278
C -1.8197 1.5759 -2.1549
H 2.4416 2.1546 -0.7550
N -0.7224 -0.5504 -1.9135
H -1.7302 -3.9936 -0.3076
H -0.7847 -3.0313 -1.4602
H 3.2366 -1.4923 -2.9515
H 2.4472 -2.5020 -0.8234
SMILES: CCOc1ccnc([C@H](CC)[C@@]2(OC)CC[C@H](C=O)C2)c1OC

50
C18H27NO4
H 4.6795 0.4901 -1.2832
H 1.2386 3.5319 -0.8948
C 4.2665 -0.0670 -2.1272
H -3.6338 0.5481 -0.2730
C 2.0442 0.3010 -1.3962
C -2.7079 0.9164 -0.7167
H -1.8849 1.2488 -2.6933
H -0.4643 -1.7349 -2.7479
H 1.2954 -1.9808 -2.9061
O -2.8710 -0.6882 1.7372
H 0.2444 -0.7569 4.0789
C 5.1400 -1.2418 -2.4853
H 0.4736 -0.3742 1.6639
H 5.2336 -1.9182 -1.6388
H -2.2977 -2.6343 1.2404
H 0.5155 1.5538 4.9238
H 4.7161 -1.7906 -3.3237
C -2.7909 0.8513 -2.2352
H -3.6341 1.4308 -2.6086
C -1.5490 0.0854 -0.1674
C 0.4257 -2.1549 -2.2738
C -3.1437 -1.9474 1.1648
O 2.9883 -0.5871 -1.7702
C -0.2132 0.6356 -0.6089
H -0.4291 -1.8780 1.7402
C -1.6308 -0.0639 1.3658
H -1.4550 -1.1820 3.8860
H 3.1412 2.1526 -1.6273
H -1.6170 -0.9230 -0.5805
O 0.6895 2.5513 3.1942
H -0.9922 1.9828 1.6458
C 1.1346 2.4551 -0.9380
N -0.0467 1.9667 -0.5780
C 2.2115 1.6799 -1.3535
H -2.9171 -0.1784 -2.5767
C 0.8019 -0.2268 -1.0156
C -1.6357 1.2563 2.1396
H 0.2912 -3.2218 -2.1225
H -3.9803 -2.3624 1.7215
H -2.6454 1.6584 2.1797
H -1.8123 1.0850 4.3286
H -2.5834 1.9509 -0.3986
H 6.1327 -0.8932 -2.7652
O 0.6140 -1.5836 -0.9818
C -0.4622 -0.8226 2.0035
C -0.6545 -0.5595 3.4926
H -3.4330 -1.8641 0.1137
C -1.0789 0.9318 3.5343
C 0.1274 1.7551 3.9062
H 4.1585 0.6165 -2.9727
SMILES: CCOc1ccnc([C@H](CC)[C@@]2(OC)CC[C@@H](C=O)C2)c1OC

47
C16H25FNO2PS
H -2.1573 0.7577 -3.8981
C -1.4774 2.7787 -3.6929
C 0.4769 0.5414 0.2685
O 2.0872 -0.6464 1.6087
H 0.2163 -5.0639 -0.2371
C -0.4231 6.8520 -4.5171
H 0.8297 -6.2872 3.4152
O -0.6340 4.9774 -3.0970
H 1.9911 -1.4455 1.0739
C 0.2994 -3.5969 2.4733
H -0.5243 -4.2063 2.8550
H 0.2927 -0.2729 -0.4365
C -0.8594 5.4117 -4.4356
N -1.5114 1.0843 -1.9801
H -1.6262 0.9550 0.5958
C -0.9412 3.6997 -2.7981
P 1.5991 -4.6703 1.7208
C 0.5467 -5.6757 0.6014
H -0.2842 3.9860 -0.7689
H -0.2836 4.7857 -5.1212
H 0.8618 -3.2160 4.5269
H 1.1350 -6.5027 0.2051
F -0.4931 2.5243 1.1184
H 1.3453 1.0981 -0.0876
H -1.2276 -0.4647 2.1298
S -0.3755 -2.4904 1.1842
C -0.9932 1.9897 -1.1371
C -0.2616 -0.9652 2.1889
H 1.8835 -2.4084 3.3302
H -0.5677 7.2262 -5.5293
H -1.0039 7.4657 -3.8325
H -1.6945 3.0269 -4.7191
C -0.0143 -1.4422 3.6217
C 1.7898 -5.8790 3.0942
H 2.4262 -6.6984 2.7612
C 0.8592 -2.6907 3.5711
H -1.9194 5.3058 -4.6782
C -0.6938 3.2923 -1.4862
H 0.4506 -0.6497 4.2096
H 0.6294 6.9448 -4.2587
H -0.3272 -6.0780 1.1170
C -0.7261 1.4621 0.2463
H 2.2778 -5.4011 3.9428
C -1.7379 1.4940 -3.2240
H -0.9733 -1.6857 4.0815
H 0.9178 0.8019 2.3500
C 0.8159 -0.0242 1.6439
SMILES: CCOc1ccnc([C@H](F)C[C@H](O)[C@@H]2CC[C@H](P(C)C)S2)c1

47
C16H25FNO2PS
C -0.1877 2.7633 -0.6773
H 0.8530 -2.1258 -2.4786
F -0.6699 1.9503 -2.8428
C -3.7347 3.8878 3.1464
C -1.5297 3.0165 -0.4724
C 0.7227 -3.4438 -0.7913
C 0.3240 -5.4912 1.0816
H -0.2607 -3.7504 -1.1564
C 1.5298 -2.7320 -1.8767
P 1.6122 -4.9109 -0.0891
H 0.2339 -6.1598 -1.7091
H -2.7522 3.5096 3.4205
H 1.0093 0.0087 -2.3538
H -1.1235 4.8517 2.3547
C 1.4397 0.2943 -0.2578
C -1.9065 3.7851 0.6301
H 0.8855 0.6296 0.6261
H 3.0153 -1.1254 -1.8353
C 1.8811 -1.1439 0.0083
H 2.5670 -1.0901 0.8514
C 1.2937 -6.1085 -1.4517
S 0.4641 -2.1881 0.5041
H -4.1249 4.4678 3.9819
H 1.1918 2.3841 -2.2362
H 1.2033 4.2922 1.8260
H 2.3792 1.9718 -0.1848
H 0.5991 -6.4788 1.4506
H -4.3938 3.0392 2.9770
C 2.5592 -1.8560 -1.1672
C 0.2891 1.9260 -1.8339
C 0.4094 3.9384 1.1808
C -3.6745 4.7529 1.9063
H 1.8630 -5.8321 -2.3383
O 2.6315 1.0568 -0.3833
H 0.2688 -4.8112 1.9294
H 3.3545 -2.4901 -0.7771
H -3.0458 5.6328 2.0493
O -3.2248 4.0178 0.7667
H 1.6272 -7.0981 -1.1397
N 0.7877 3.2133 0.1306
C 0.5457 0.4682 -1.4805
H -2.2768 2.6444 -1.1566
H 2.0133 -3.4484 -2.5439
H -0.6564 -5.5529 0.6046
H -4.6677 5.0951 1.6284
C -0.9092 4.2572 1.4815
H -0.4152 -0.0173 -1.3021
SMILES: CCOc1ccnc([C@H](F)C[C@H](O)[C@@H]2CC[C@@H](P(C)C)S2)c1